Conformers (computed, gas phase, atoms numbered as in the SMILES, hydrogens last, ±0.4 kJ/mol)

**C(=N/[C@@]12CCCN[C@@H]1CCC2)/c1nn[nH]n1**

conformer: shape | relative energy (kJ/mol)
1: C1-N2-C3-C4 80°; N2-C1-C12-N13 -22°; N2 on C3 axial; C11 on C3 equatorial; C9 on C8 axial | 0.0
2: C1-N2-C3-C4 68°; N2-C1-C12-N13 -2°; N2 on C3 equatorial; C11 on C3 axial; C9 on C8 equatorial | 0.9
3: C1-N2-C3-C4 82°; N2-C1-C12-N13 159°; N2 on C3 axial; C11 on C3 equatorial; C9 on C8 axial | 1.6
4: C1-N2-C3-C4 -63°; N2-C1-C12-N13 0°; N2 on C3 equatorial; C11 on C3 axial; C9 on C8 equatorial | 4.3
5: C1-N2-C3-C4 177°; N2-C1-C12-N13 180°; N2 on C3 axial; C11 on C3 equatorial; C9 on C8 axial | 7.3

**C(=N/[C@@]12CCCN[C@H]1CCC2)/c1nn[nH]n1**

1: C1-N2-C3-C4 68°; N2-C1-C12-N13 2°; N2 on C3 axial; C11 on C3 equatorial; C9 on C8 equatorial | 0.0
2: C1-N2-C3-C4 71°; N2-C1-C12-N13 176°; N2 on C3 axial; C11 on C3 equatorial; C9 on C8 equatorial | 0.8
3: C1-N2-C3-C4 65°; N2-C1-C12-N13 4°; N2 on C3 axial; C11 on C3 equatorial; C9 on C8 equatorial | 11.4
4: C1-N2-C3-C4 65°; N2-C1-C12-N13 -176°; N2 on C3 axial; C11 on C3 equatorial; C9 on C8 equatorial | 12.6
5: C1-N2-C3-C4 66°; N2-C1-C12-N13 -1° | 24.2